Reaction energies, computed (isolated molecules, 298.15 K, ±3 kJ/mol)

reaction,type,ΔH (kJ/mol),Gibbs energy of reaction (kJ/mol)
NC(S)C1CCC1 + 2 O = O=[N+]([O-])C(S)C1CCC1 + 3 [H][H],reverse of the reduction of the nitro group with hydrogen,444.6,430.2
CCC(C)C(S)[N+](=O)[O-] = O=[N+]([O-])C(S)C1CCC1 + [H][H],reverse of the opening of the four-membered ring with hydrogen,141.9,110.0
O=[N+]([O-])C(S)(Cl)C1CCC1 + Cl = O=[N+]([O-])C(S)C1CCC1 + ClCl,reverse of the chlorination of a saturated carbon,98.5,93.0
CC1CCC1 + O=[N+]([O-])CS = O=[N+]([O-])C(S)C1CCC1 + C,reverse of the exchange of groups with methane,-33.3,-23.9
Cc1cccc2ccc(C=O)cc12 + NC=O = NC(=O)c1cccc2ccc(C=O)cc12 + C,reverse of the exchange of groups with methane,-26.4,-15.9
COC(O)c1ccc2cccc(C(N)=O)c2c1 = NC(=O)c1cccc2ccc(C=O)cc12 + CO,reverse of the addition of methanol to the carbonyl group,30.5,-22.6
NC(=O)c1cccc2ccc(CO)cc12 = NC(=O)c1cccc2ccc(C=O)cc12 + [H][H],reverse of the hydrogenation of the C=O bond,57.7,22.9
N#CC(O)c1ccc2cccc(C(N)=O)c2c1 = NC(=O)c1cccc2ccc(C=O)cc12 + C#N,reverse of the addition of hydrogen cyanide to the carbonyl group,35.3,-10.6
CCc1ccco1 + O=CSCC1CC1 = O=C(Cc1ccco1)SCC1CC1 + C,reverse of the exchange of groups with methane,-36.5,-25.6
O=C(Cc1occc1Cl)SCC1CC1 + Cl = O=C(Cc1ccco1)SCC1CC1 + ClCl,reverse of the chlorination of the aromatic ring,106.4,102.5
CCCCSC(=O)Cc1ccco1 = O=C(Cc1ccco1)SCC1CC1 + [H][H],reverse of the opening of the three-membered ring with hydrogen,146.0,112.4
O=C(Cc1cc([N+](=O)[O-])co1)SCC1CC1 + O = O=C(Cc1ccco1)SCC1CC1 + O[N+](=O)[O-],reverse of the nitration of the aromatic ring with nitric acid,108.2,101.7
NC(=O)c1cccc(CC(O)CC(F)(F)F)c1 = NC(=O)c1cccc(C=CCC(F)(F)F)c1 + O,reverse of the addition of water to the C=C bond,35.1,-14.8
NC(=O)c1cccc(C=CCC(F)(F)F)c1[N+](=O)[O-] + O = NC(=O)c1cccc(C=CCC(F)(F)F)c1 + O[N+](=O)[O-],reverse of the nitration of the aromatic ring with nitric acid,97.8,90.7
NC(=O)c1cc(C=CCC(F)(F)F)cc([N+](=O)[O-])c1 + O = NC(=O)c1cccc(C=CCC(F)(F)F)c1 + O[N+](=O)[O-],reverse of the nitration of the aromatic ring with nitric acid,123.8,117.4
C=Cc1cccc(C(N)=O)c1 + CCC(F)(F)F = NC(=O)c1cccc(C=CCC(F)(F)F)c1 + C,reverse of the exchange of groups with methane,-15.2,-4.3
O=[N+]([O-])c1ccc(S(=O)(=O)OCF)cc1 + O = O=S(=O)(OCF)c1ccccc1 + O[N+](=O)[O-],reverse of the nitration of the aromatic ring with nitric acid,116.7,110.6
O=[N+]([O-])c1cccc(S(=O)(=O)OCF)c1 + O = O=S(=O)(OCF)c1ccccc1 + O[N+](=O)[O-],reverse of the nitration of the aromatic ring with nitric acid,116.7,109.9
O=S(=O)(OC(F)Cl)c1ccccc1 + Cl = O=S(=O)(OCF)c1ccccc1 + ClCl,reverse of the chlorination of a saturated carbon,115.8,112.2
O=S(=O)(OCF)c1ccc(Cl)cc1 + Cl = O=S(=O)(OCF)c1ccccc1 + ClCl,reverse of the chlorination of the aromatic ring,120.1,117.8
COc1ccc(CC(=O)C=[N+]=[N-])c(Cl)c1 + Cl = COc1ccc(CC(=O)C=[N+]=[N-])cc1 + ClCl,reverse of the chlorination of the aromatic ring,116.3,112.0
CC=[N+]=[N-] + COc1ccc(CC=O)cc1 = COc1ccc(CC(=O)C=[N+]=[N-])cc1 + C,reverse of the exchange of groups with methane,-79.2,-64.2
COc1ccc(CC(O)C=[N+]=[N-])cc1 = COc1ccc(CC(=O)C=[N+]=[N-])cc1 + [H][H],reverse of the hydrogenation of the C=O bond,24.6,-10.8
COc1ccc(CC(=O)C=[N+]=[N-])cc1Cl + Cl = COc1ccc(CC(=O)C=[N+]=[N-])cc1 + ClCl,reverse of the chlorination of the aromatic ring,104.4,101.3